Enthalpies of isomers of C19H18N3OP, calculated (isolated molecules, 298.15 K, machine-learned potential, ±0.3 kcal/mol)

{"isomer": "CP(C)CC(=O)c1nncc(/C=C\\c2ccc3ccccc3c2)n1", "relative_enthalpy_kcal_per_mol": 5.4}
{"isomer": "CP(C)CC(=O)c1nncc(/C=C/c2ccc3ccccc3c2)n1", "relative_enthalpy_kcal_per_mol": 0.0}